Electron affinities of radicals (calculated, isolated molecules, 298.15 K, from a machine-learned potential, ±2 kJ/mol)

radical,anion,electron affinity (kJ/mol)
[CH2]C(=O)CCCCF,[CH2-]C(=O)CCCCF,192.2
CC(=O)[CH]CCCF,CC(=O)[CH-]CCCF,182.9
[NH]Cc1cc(N)ncn1,[NH-]Cc1cc(N)ncn1,115.7
[NH]c1cc(CN)ncn1,[NH-]c1cc(CN)ncn1,268.7
[S]C1CCC2CCCC12,[S-]C1CCC2CCCC12,204.5
N#Cc1cc([S])no1,N#Cc1cc([S-])no1,323.5
[NH]C1CCCCC1Cl,[NH-]C1CCCCC1Cl,126.5
[O]P(=O)(O)c1ccco1,O=P([O-])(O)c1ccco1,419.3
CN(C)c1csc([O])n1,CN(C)c1csc([O-])n1,215.0